# Conformers, calculated (gas phase, atoms numbered as in the SMILES, hydrogens last, machine-learned potential, ±0.1 kcal/mol)

## NC(=O)c1nc(Oc2nnns2)nc(SCOC=O)c1Cl

conformer: shape | energy above the lowest (kcal/mol)
- 1: H22-N1-C2-O3 -1°; N1-C2-C4-N5 -2°; N5-C6-O7-C8 -175°; C6-O7-C8-N9 -178°; N13-C14-S15-C16 2° | 0.00
- 2: H22-N1-C2-O3 179°; N1-C2-C4-N5 0°; N5-C6-O7-C8 134°; C6-O7-C8-N9 -31°; N13-C14-S15-C16 0° | 0.67
- 3: H22-N1-C2-O3 -3°; N1-C2-C4-N5 -7°; N5-C6-O7-C8 146°; C6-O7-C8-N9 -34°; N13-C14-S15-C16 1° | 1.97
- 4: H22-N1-C2-O3 -178°; N1-C2-C4-N5 -4°; N5-C6-O7-C8 145°; C6-O7-C8-N9 -37°; N13-C14-S15-C16 2° | 5.37

## OB(O)N1CCC[C@H]2SC[C@H](CCCn3cnnn3)C[C@@H]21

- 1: H22-O1-B2-O3 -178°; O1-B2-O3-H23 0°; O1-B2-N4-C5 -7°; C10-C11-C12-C13 174°; C11-C12-C13-C14 -173°; B2 on N4 axial; S9 on C8 equatorial; C20 on C21 equatorial; C7 on C8 equatorial; C12 on C11 equatorial; N4 on C21 equatorial | 0.00
- 2: H22-O1-B2-O3 2°; O1-B2-O3-H23 2°; O1-B2-N4-C5 175°; C10-C11-C12-C13 176°; C11-C12-C13-C14 -172°; B2 on N4 axial; S9 on C8 equatorial; C20 on C21 equatorial; C7 on C8 equatorial; C12 on C11 equatorial; N4 on C21 equatorial | 1.20

## COC(=O)[C@@H]1CC[C@H](c2cccs2)CC1

- 1: C1-O2-C3-O4 0°; O2-C3-C5-C6 -51°; C7-C8-C9-C10 117°; C3 on C5 axial; C9 on C8 equatorial | 0.00
- 2: C1-O2-C3-O4 1°; O2-C3-C5-C6 -43°; C7-C8-C9-C10 120°; C3 on C5 axial; C9 on C8 equatorial | 0.01
- 3: C1-O2-C3-O4 0°; O2-C3-C5-C6 -51°; C7-C8-C9-C10 -67°; C3 on C5 axial; C9 on C8 equatorial | 0.35
- 4: C1-O2-C3-O4 0°; O2-C3-C5-C6 168°; C7-C8-C9-C10 -56°; C3 on C5 axial; C9 on C8 equatorial | 0.40
- 5: C1-O2-C3-O4 0°; O2-C3-C5-C6 62°; C7-C8-C9-C10 116°; C3 on C5 equatorial; C9 on C8 axial | 2.30

## CC(=O)CCOC(=S)Cc1ccc(N)cc1

- 1: C1-C2-C4-C5 152°; C2-C4-C5-O6 -63°; C4-C5-O6-C7 -79°; C5-O6-C7-S8 -10°; O6-C7-C9-C10 -73° | 0.00
- 2: C1-C2-C4-C5 147°; C2-C4-C5-O6 -62°; C4-C5-O6-C7 -79°; C5-O6-C7-S8 -9°; O6-C7-C9-C10 -74° | 0.32
- 3: C1-C2-C4-C5 -43°; C2-C4-C5-O6 -56°; C4-C5-O6-C7 164°; C5-O6-C7-S8 8°; O6-C7-C9-C10 67° | 1.07
- 4: C1-C2-C4-C5 -119°; C2-C4-C5-O6 63°; C4-C5-O6-C7 -164°; C5-O6-C7-S8 -6°; O6-C7-C9-C10 -46° | 1.62
- 5: C1-C2-C4-C5 -175°; C2-C4-C5-O6 -175°; C4-C5-O6-C7 -81°; C5-O6-C7-S8 -5°; O6-C7-C9-C10 -77° | 2.28

## CC(C)[C@H]1O[C@H]1c1ccc(N)cc1

- 1: C1-C2-C4-O5 -164°; O5-C6-C7-C8 0°; C9-C10-N11-H25 -27° | 0.00
- 2: C1-C2-C4-O5 -164°; O5-C6-C7-C8 -178°; C9-C10-N11-H25 -27° | 0.07
- 3: C1-C2-C4-O5 -33°; O5-C6-C7-C8 -21°; C9-C10-N11-H25 -156° | 3.28

## CC(C)[C@H]1O[C@@H]1c1ccc(N)cc1

- 1: C1-C2-C4-O5 75°; O5-C6-C7-C8 159°; C9-C10-N11-H25 -27° | 0.00
- 2: C1-C2-C4-O5 -170°; O5-C6-C7-C8 161°; C9-C10-N11-H25 27° | 0.76
- 3: C1-C2-C4-O5 -51°; O5-C6-C7-C8 162°; C9-C10-N11-H25 28° | 0.84